## Bond lengths and angles, calculated (isolated molecules, atoms numbered as in the SMILES, hydrogens last)

### COC(=O)c1ccc2ccc(C3CC3)nc2c1

bond,length (Å)
C1-O2,1.431
O2-C3,1.341
C3=O4,1.207
C3-C5,1.487
C5:C6,1.416
C6:C7,1.368
C7:C8,1.416
C8:C9,1.414
C9:C10,1.366
C10:C11,1.422
C11-C12,1.479
C12-C13,1.511
C13-C14,1.491
C11:N15,1.316
N15:C16,1.362
C16:C17,1.414
C17:C5,1.375
C16:C8,1.415
C14-C12,1.510

angle,value (degrees)
C1-O2-C3,114.3
O2-C3-O4,123.3
O2-C3-C5,112.7
O4-C3-C5,124.0
C3-C5-C6,117.4
C3-C5-C17,121.8
C6-C5-C17,120.7
C5-C6-C7,120.0
C6-C7-C8,120.5
C7-C8-C9,123.1
C7-C8-C16,119.6
C9-C8-C16,117.3
C8-C9-C10,119.2
C9-C10-C11,119.5

### COC(=O)c1ccc2ccc(C=O)nc2c1

bond,length (Å)
C1-O2,1.432
O2-C3,1.339
C3=O4,1.207
C3-C5,1.488
C5:C6,1.416
C6:C7,1.368
C7:C8,1.416
C8:C9,1.416
C9:C10,1.366
C10:C11,1.415
C11-C12,1.489
C12=O13,1.208
C11:N14,1.315
N14:C15,1.362
C15:C16,1.414
C16:C5,1.373
C15:C8,1.417

angle,value (degrees)
C1-O2-C3,114.2
O2-C3-O4,123.6
O2-C3-C5,112.6
O4-C3-C5,123.8
C3-C5-C6,117.4
C3-C5-C16,122.0
C6-C5-C16,120.6
C5-C6-C7,120.3
C6-C7-C8,120.4
C7-C8-C9,122.9
C7-C8-C15,119.2
C9-C8-C15,117.9
C8-C9-C10,119.2
C9-C10-C11,118.4

### COC(=O)c1ccc2ccc(CO)cc2n1

bond,length (Å)
C1-O2,1.432
O2-C3,1.330
C3=O4,1.208
C3-C5,1.501
C5:C6,1.414
C6:C7,1.368
C7:C8,1.412
C8:C9,1.418
C9:C10,1.367
C10:C11,1.420
C11-C12,1.503
C12-O13,1.420
C11:C14,1.370
C14:C15,1.418
C15:N16,1.360
N16:C5,1.314
C15:C8,1.416

angle,value (degrees)
C1-O2-C3,114.0
O2-C3-O4,124.2
O2-C3-C5,113.3
O4-C3-C5,122.5
C3-C5-C6,117.0
C3-C5-N16,118.5
C6-C5-N16,124.4
C5-C6-C7,118.4
C6-C7-C8,119.2
C7-C8-C9,123.1
C7-C8-C15,117.8
C9-C8-C15,119.1
C8-C9-C10,120.4
C9-C10-C11,120.8